Bond lengths and angles, computed (gas phase, atoms numbered as in the SMILES, hydrogens last)

CC(C)[C@H]1C[C@H](C=O)CO[C@]1(CCO)S(C)(=O)=O:

bond,length (Å)
C1-C2,1.527
C2-C3,1.528
C2-C4,1.548
C4-C5,1.533
C5-C6,1.521
C6-C7,1.515
C7=O8,1.205
C6-C9,1.515
C9-O10,1.420
O10-C11,1.432
C11-C12,1.537
C12-C13,1.532
C13-O14,1.415
C11-S15,1.840
S15-C16,1.764
S15=O17,1.431
S15=O18,1.445
C11-C4,1.546
C1-H19,1.090
C1-H20,1.092
C1-H21,1.089
C2-H22,1.090
C3-H23,1.090
C3-H24,1.090
C3-H25,1.090
C4-H26,1.092
C5-H27,1.091
C5-H28,1.089
C6-H29,1.097
C7-H30,1.106
C9-H31,1.093
C9-H32,1.090
C12-H33,1.092
C12-H34,1.092
C13-H35,1.090
C13-H36,1.088
O14-H37,0.963
C16-H38,1.088
C16-H39,1.084
C16-H40,1.087

angle,value (degrees)
C1-C2-C3,109.5
C1-C2-C4,108.9
C3-C2-C4,114.6
C2-C4-C5,112.2
C2-C4-C11,116.5
C5-C4-C11,110.0
C4-C5-C6,111.3
C5-C6-C7,112.5
C5-C6-C9,109.9
C7-C6-C9,110.8
C6-C7-O8,124.1
C6-C9-O10,110.7
C9-O10-C11,115.3
O10-C11-C12,108.9

CC(C)[C@H]1C[C@@H](C=O)CO[C@]1(CCO)S(C)(=O)=O:

bond,length (Å)
C1-C2,1.528
C2-C3,1.526
C2-C4,1.548
C4-C5,1.528
C5-C6,1.528
C6-C7,1.506
C7=O8,1.206
C6-C9,1.520
C9-O10,1.428
O10-C11,1.430
C11-C12,1.528
C12-C13,1.523
C13-O14,1.419
C11-S15,1.857
S15-C16,1.769
S15=O17,1.437
S15=O18,1.435
C11-C4,1.539
C1-H19,1.089
C1-H20,1.089
C1-H21,1.091
C2-H22,1.092
C3-H23,1.089
C3-H24,1.090
C3-H25,1.092
C4-H26,1.092
C5-H27,1.094
C5-H28,1.091
C6-H29,1.090
C7-H30,1.108
C9-H31,1.088
C9-H32,1.095
C12-H33,1.089
C12-H34,1.092
C13-H35,1.092
C13-H36,1.088
O14-H37,0.961
C16-H38,1.084
C16-H39,1.086
C16-H40,1.088

angle,value (degrees)
C1-C2-C3,109.7
C1-C2-C4,114.6
C3-C2-C4,109.1
C2-C4-C5,113.5
C2-C4-C11,114.8
C5-C4-C11,110.1
C4-C5-C6,110.3
C5-C6-C7,110.1
C5-C6-C9,108.7
C7-C6-C9,109.2
C6-C7-O8,124.5
C6-C9-O10,111.8
C9-O10-C11,115.0
O10-C11-C12,112.6

CC(C)[C@H]1C[C@@H](C=O)CO[C@@]1(CCO)S(C)(=O)=O:

bond,length (Å)
C1-C2,1.527
C2-C3,1.527
C2-C4,1.554
C4-C5,1.529
C5-C6,1.516
C6-C7,1.507
C7=O8,1.206
C6-C9,1.520
C9-O10,1.427
O10-C11,1.415
C11-C12,1.535
C12-C13,1.522
C13-O14,1.419
C11-S15,1.844
S15-C16,1.768
S15=O17,1.444
S15=O18,1.438
C11-C4,1.552
C1-H19,1.092
C1-H20,1.091
C1-H21,1.090
C2-H22,1.090
C3-H23,1.091
C3-H24,1.090
C3-H25,1.086
C4-H26,1.097
C5-H27,1.088
C5-H28,1.091
C6-H29,1.098
C7-H30,1.107
C9-H31,1.089
C9-H32,1.093
C12-H33,1.090
C12-H34,1.092
C13-H35,1.094
C13-H36,1.090
O14-H37,0.964
C16-H38,1.085
C16-H39,1.089
C16-H40,1.084

angle,value (degrees)
C1-C2-C3,109.5
C1-C2-C4,108.9
C3-C2-C4,114.8
C2-C4-C5,113.4
C2-C4-C11,115.6
C5-C4-C11,113.6
C4-C5-C6,110.0
C5-C6-C7,113.3
C5-C6-C9,109.2
C7-C6-C9,109.9
C6-C7-O8,124.4
C6-C9-O10,110.9
C9-O10-C11,117.1
O10-C11-C12,105.6

CC(C)[C@H]1C[C@@H](CCO)OC[C@H]1N:

bond,length (Å)
C1-C2,1.526
C2-C3,1.525
C2-C4,1.534
C4-C5,1.531
C5-C6,1.522
C6-C7,1.521
C7-C8,1.522
C8-O9,1.416
C6-O10,1.430
O10-C11,1.418
C11-C12,1.524
C12-N13,1.462
C12-C4,1.536
C1-H14,1.088
C1-H15,1.090
C1-H16,1.093
C2-H17,1.092
C3-H18,1.088
C3-H19,1.093
C3-H20,1.090
C4-H21,1.099
C5-H22,1.090
C5-H23,1.093
C6-H24,1.099
C7-H25,1.093
C7-H26,1.091
C8-H27,1.089
C8-H28,1.095
O9-H29,0.963
C11-H30,1.089
C11-H31,1.098
C12-H32,1.091
N13-H33,1.013
N13-H34,1.012

angle,value (degrees)
C1-C2-C3,109.6
C1-C2-C4,111.4
C3-C2-C4,111.6
C2-C4-C5,112.5
C2-C4-C12,113.3
C5-C4-C12,108.9
C4-C5-C6,111.8
C5-C6-C7,114.1
C5-C6-O10,110.7
C7-C6-O10,107.6
C6-C7-C8,114.9
C7-C8-O9,112.8
C6-O10-C11,111.6
O10-C11-C12,111.2

CC(C)[C@H]1C[C@@H](CCO)OC[C@@H]1N:

bond,length (Å)
C1-C2,1.525
C2-C3,1.526
C2-C4,1.542
C4-C5,1.531
C5-C6,1.518
C6-C7,1.516
C7-C8,1.521
C8-O9,1.414
C6-O10,1.429
O10-C11,1.415
C11-C12,1.526
C12-N13,1.459
C12-C4,1.528
C1-H14,1.091
C1-H15,1.090
C1-H16,1.090
C2-H17,1.095
C3-H18,1.091
C3-H19,1.088
C3-H20,1.091
C4-H21,1.100
C5-H22,1.094
C5-H23,1.092
C6-H24,1.101
C7-H25,1.092
C7-H26,1.093
C8-H27,1.089
C8-H28,1.097
O9-H29,0.963
C11-H30,1.090
C11-H31,1.100
C12-H32,1.093
N13-H33,1.013
N13-H34,1.013

angle,value (degrees)
C1-C2-C3,110.2
C1-C2-C4,113.0
C3-C2-C4,113.2
C2-C4-C5,110.6
C2-C4-C12,115.8
C5-C4-C12,108.3
C4-C5-C6,112.8
C5-C6-C7,113.0
C5-C6-O10,110.1
C7-C6-O10,107.8
C6-C7-C8,113.6
C7-C8-O9,113.0
C6-O10-C11,111.5
O10-C11-C12,112.5

CC(C)[C@H]1C[C@H](CCc2nccc3cnncc23)[C@H]1C:

bond,length (Å)
C1-C2,1.524
C2-C3,1.524
C2-C4,1.516
C4-C5,1.543
C5-C6,1.548
C6-C7,1.522
C7-C8,1.534
C8-C9,1.501
C9:N10,1.320
N10:C11,1.355
C11:C12,1.372
C12:C13,1.406
C13:C14,1.421
C14:N15,1.307
N15:N16,1.367
N16:C17,1.310
C17:C18,1.421
C6-C19,1.560
C19-C20,1.519
C19-C4,1.556
C18:C9,1.424
C18:C13,1.400
C1-H21,1.090
C1-H22,1.092
C1-H23,1.090
C2-H24,1.095
C3-H25,1.090
C3-H26,1.090
C3-H27,1.092
C4-H28,1.095
C5-H29,1.090
C5-H30,1.091
C6-H31,1.094
C7-H32,1.093
C7-H33,1.093
C8-H34,1.089
C8-H35,1.089
C11-H36,1.082
C12-H37,1.081
C14-H38,1.083
C17-H39,1.081
C19-H40,1.091
C20-H41,1.090
C20-H42,1.091
C20-H43,1.091

angle,value (degrees)
C1-C2-C3,110.7
C1-C2-C4,110.2
C3-C2-C4,110.7
C2-C4-C5,119.6
C2-C4-C19,120.7
C5-C4-C19,88.5
C4-C5-C6,88.9
C5-C6-C7,112.2
C5-C6-C19,88.2
C7-C6-C19,116.0
C6-C7-C8,114.9
C7-C8-C9,112.0
C8-C9-N10,115.8
C8-C9-C18,122.7